Geometry (calculated, isolated molecules, Å, at the energy minimum)

30
C10H18S2
H -0.261 1.452 1.609
H -1.157 -1.029 0.749
C 0.953 -1.772 2.124
C 1.047 0.134 -1.692
H 1.420 0.151 2.963
C -0.726 -0.163 0.235
C -1.762 2.007 -0.824
H 1.516 -2.204 2.951
C 0.702 1.601 -1.920
C 0.691 -2.079 -0.626
H -0.051 -2.813 -0.308
H 1.354 2.012 -2.689
H -2.521 0.853 0.787
S -0.989 1.941 -2.455
H -1.173 2.688 -0.206
H 1.199 -2.485 -1.503
H 1.126 0.846 0.740
C 0.208 0.537 1.238
C -1.964 0.665 -0.138
H 1.243 -0.331 -2.662
S 1.977 -2.017 0.652
C 0.015 -0.752 -0.984
H -0.249 -0.348 3.155
H 0.865 2.193 -1.018
H 0.063 -2.389 1.995
C 0.584 -0.323 2.446
H -0.757 -1.000 -1.720
H -2.607 0.051 -0.773
H -2.732 2.478 -0.984
H 1.990 0.096 -1.139
SMILES: C1CSC[C@@H]2CCSCC[C@@H]2C1

30
C10H18S2
H 0.535 -2.458 0.566
C 1.674 -0.278 -0.521
H -0.197 -1.091 -1.153
H -1.680 2.150 -1.423
C 0.014 -1.550 0.879
H 3.105 0.346 -2.003
H -1.037 -1.834 0.973
H 0.848 -2.051 2.789
H -2.282 1.734 0.749
S -0.952 1.215 2.584
H 0.119 1.577 0.007
S 1.244 1.632 -2.589
H -0.084 -0.284 4.133
C 0.544 -1.145 2.257
H -0.371 -0.024 -3.095
C -0.480 -0.436 3.128
H 1.820 -0.671 -2.640
H -1.381 -1.046 3.221
H 2.018 0.487 0.179
C 0.182 -0.552 -0.276
H 2.244 -1.187 -0.304
H -0.899 1.576 -3.568
H -2.282 0.000 0.997
C -1.634 0.877 0.945
C -0.446 1.009 -2.755
C 2.037 0.140 -1.940
C -1.308 1.126 -1.499
H 1.436 -0.524 2.163
C -0.605 0.782 -0.181
H -2.184 0.480 -1.625
SMILES: C1CSC[C@@H]2CCSCC[C@H]2C1

46
C15H28N2S
H -5.184 -1.097 0.635
H -3.869 1.057 -2.407
H 4.160 1.404 -1.176
C 4.123 -0.903 1.981
C 2.930 -0.523 2.845
C -1.875 0.358 -1.894
H -1.053 -0.076 -2.465
H -2.868 0.646 -3.783
S -3.960 -1.253 -2.910
C -1.981 -0.373 -0.553
H -1.904 -1.446 -0.759
H 4.446 0.889 1.083
C 3.064 -0.081 -0.054
H -5.768 -1.937 -1.589
H -3.126 -0.161 1.246
C -5.057 -1.118 -1.479
H 2.692 0.865 -1.973
C -3.125 0.346 -2.768
H 0.660 0.315 -1.156
H 3.082 0.486 3.241
H -3.699 0.862 -0.044
H -3.952 -2.183 0.016
H -5.617 -0.186 -1.584
C -0.820 0.013 0.369
H 1.435 -1.647 1.804
C 3.125 1.112 -1.006
N 4.251 -0.064 0.798
H 2.901 3.075 -0.012
H -0.904 1.069 0.640
C 2.297 2.215 -0.296
C 1.726 0.155 0.698
H 2.854 -1.187 3.709
H 3.049 -1.039 -0.581
C 1.647 -0.596 2.025
H 4.013 -1.938 1.643
H 5.053 -0.848 2.547
H -1.609 1.406 -1.708
H 0.802 -0.217 2.601
C -3.317 -0.141 0.171
H -0.930 -0.557 1.294
C 0.561 -0.238 -0.220
H 0.665 -1.298 -0.476
H 2.271 1.834 1.708
C -4.392 -1.191 -0.114
N 1.694 1.612 0.907
H 1.508 2.581 -0.953
SMILES: C1CSCC[C@@H](CC[C@@]23CCCN[C@@H]2CCN3)C1

46
C15H28N2S
C -0.312 -1.869 -0.862
H 2.479 -2.545 -2.581
H 1.936 -4.276 -0.302
C 0.883 -1.655 -3.493
C -1.648 2.161 1.825
C 1.243 3.328 1.698
H 0.763 -0.950 0.752
H 1.443 2.972 2.711
H 0.914 5.460 1.896
N -0.938 -2.743 0.137
H -1.705 -0.257 0.709
H 0.413 2.629 -0.148
C 0.220 -0.623 -0.139
C -0.343 -0.825 -3.113
H 0.328 -3.573 -1.934
H 2.204 3.647 1.288
H -1.961 2.870 1.054
C -1.443 2.879 3.158
H -0.066 0.792 2.220
H -1.277 0.881 -0.562
H -2.385 2.948 3.702
H 1.550 1.527 0.592
H -0.089 -4.507 0.932
C -1.199 -1.512 -2.043
H -0.937 -0.648 -4.010
H -2.039 -0.881 -1.750
H -0.755 2.308 3.782
C 0.718 2.198 0.813
C 0.331 4.553 1.738
N 1.675 -1.996 -2.307
C 0.189 -3.466 0.783
C 1.437 -3.323 -0.133
H 2.164 -2.630 0.289
H 0.537 -2.563 -4.012
H -0.015 0.150 -2.749
H -1.617 -2.438 -2.454
H -1.514 -3.419 -0.351
C 0.830 -2.745 -1.399
C -0.881 0.334 0.301
S -0.888 4.599 3.073
H 0.952 -0.128 -0.775
H 1.510 -1.095 -4.186
H -0.178 4.661 0.779
C -0.436 1.353 1.352
H -2.476 1.459 1.952
H 0.383 -3.038 1.765
SMILES: C1CSCC[C@@H](CC[C@@]23CCCN[C@H]2CCN3)C1